A distorted molecule, calculated positions (Å) and forces (kJ/mol/Å, ±0.9). Atoms in the order of the SMILES, hydrogens last

**CC(C)[C@H](N)C(=O)NC[S@](C)=O**

Energy above the relaxed shape: 969.3 kJ/mol

atom	x (Å)	y (Å)	z (Å)	Fx (kJ/mol/Å)	Fy (kJ/mol/Å)	Fz (kJ/mol/Å)
C1	0.031	-1.625	-2.825	211.7	459.9	-401.2
C2	0.126	-0.274	-1.979	773.3	-381.9	-509.7
C3	-0.481	0.814	-2.619	-337.9	357.3	377.4
C4	-0.105	-0.708	-0.703	-128.7	-211.6	446.5
N5	-1.504	-0.951	-0.472	-247.0	-214.7	9.4
C6	0.252	0.370	0.195	461.9	503.6	546.7
O7	1.486	0.959	0.209	-551.1	-257.9	-40.2
N8	-0.721	0.768	1.184	545.6	219.3	-159.3
C9	-0.161	1.922	2.323	157.6	-1081.7	-96.6
S10	0.152	1.001	3.837	1548.9	1507.7	-95.6
C11	1.549	0.080	3.495	213.2	115.5	-994.3
O12	-0.748	0.125	3.946	-1682.1	-1494.9	231.7
H13	-0.923	-1.962	-2.962	-256.7	-65.5	-30.9
H14	0.500	-1.420	-3.926	-125.7	-35.6	223.9
H15	0.611	-2.382	-2.492	182.2	-213.8	155.9
H16	1.303	0.012	-1.941	-215.2	-83.3	-30.9
H17	-0.335	1.781	-1.958	-29.5	-155.5	-150.7
H18	-0.191	0.950	-3.573	118.7	54.5	-295.2
H19	-1.545	0.593	-2.626	-54.4	51.7	-33.1
H20	0.478	-1.746	-0.407	-109.6	275.1	-66.6
H21	-2.230	-0.476	-1.083	166.1	-96.2	82.6
H22	-1.607	-1.981	-0.477	-71.0	113.9	-21.1
H23	-1.395	0.067	1.213	-181.8	-100.4	84.1
H24	-0.991	2.176	2.577	-897.6	477.5	221.2
H25	0.537	2.290	1.820	546.0	400.9	-363.7
H26	1.814	-0.521	4.238	152.5	-199.8	316.6
H27	2.452	0.686	2.711	-230.5	-151.2	303.5
H28	1.236	-0.729	2.496	41.3	207.2	289.4